**Reaction thermochemistry, calculated (gas phase, 298.15 K, ±3 kJ/mol)**

reaction: ΔH (kJ/mol) | ΔG (kJ/mol)
- CCN(C=O)COC(F)(F)F + chlorine (ClCl) → O=CN(CCCl)COC(F)(F)F + hydrogen chloride (Cl): -120 | -117
- CCN(C=O)COC(F)(F)F + chlorine (ClCl) → CCN(C=O)C(Cl)OC(F)(F)F + hydrogen chloride (Cl): -111 | -107
- CCN(C=O)COC(F)(F)F + methane (C) → ethane (CC) + CN(C=O)COC(F)(F)F: 18 | 13
- CCN(C=O)COC(F)(F)F + hydrogen peroxide (OO) → CCN(COC(F)(F)F)C(=O)O + water (O): -345 | -339
- CCN(C=O)Cc1ccncc1 + chlorine (ClCl) → CCN(C=O)C(Cl)c1ccncc1 + hydrogen chloride (Cl): -120 | -116
- CCN(C=O)Cc1ccncc1 + hydrogen peroxide (OO) → CCN(Cc1ccncc1)C(=O)O + water (O): -344 | -337
- CCN(C=O)Cc1ccncc1 + nitric acid (O[N+](=O)[O-]) → CCN(C=O)Cc1ccnc([N+](=O)[O-])c1 + water (O): -121 | -114
- CCN(C=O)Cc1ccncc1 + water (O) → CCNCc1ccncc1 + formic acid (O=CO): 36 | 29
- CN(C)CN(C=O)CC1CCC1 + water (O) → CN(C)CNCC1CCC1 + formic acid (O=CO): 41 | 34
- CN(C)CN(C=O)CC1CCC1 + chlorine (ClCl) → CN(CCl)CN(C=O)CC1CCC1 + hydrogen chloride (Cl): -130 | -128
- CN(C)CN(C=O)CC1CCC1 + hydrogen ([H][H]) → CCCCCN(C=O)CN(C)C: -140 | -110
- CN(C)CN(C=O)CC1CCC1 + hydrogen ([H][H]) → CCC(C)CN(C=O)CN(C)C: -145 | -113
- CN(C)CN(C=O)CCCl + water (O) → CN(C)CN(C=O)CCO + hydrogen chloride (Cl): 13 | 18
- CN(C)CN(C=O)CCCl + methane (C) → CCN(C=O)CN(C)C + chloromethane (CCl): 21 | 15
- CN(C)CN(C=O)CCCl + hydrogen peroxide (OO) → CN(C)CN(CCCl)C(=O)O + water (O): -342 | -333
- CN(C)CN(C=O)CCCl + chlorine (ClCl) → CN(C)CN(C=O)C(Cl)CCl + hydrogen chloride (Cl): -121 | -116